Calculated enthalpies of isomers of C15H18N2O3 (isolated molecules, 298.15 K, ±0.3 kcal/mol)

isomer	relative enthalpy (kcal/mol)
COC(=O)[C@]1(N)CO[C@@]1(C#Cc1ccccn1)C(C)C	0.5
COC(=O)[C@]1(N)CO[C@]1(C#Cc1ccccn1)C(C)C	0.0